Computed positions (Å) and forces (kcal/mol/Å, ±0.2), distorted molecules. Atoms in the order of the SMILES, hydrogens last

Br[C@H](CC[C@@H]1CO1)c1ccncc1

Energy above the relaxed shape: 96.5 kcal/mol

atom x y z Fx Fy Fz
Br1 -2.726 1.989 -1.240 32.2 -30.0 10.8
C2 -0.992 0.820 -0.803 9.1 16.4 3.5
C3 -1.135 -0.635 -1.218 -161.5 44.3 -87.6
C4 0.024 -1.420 -1.072 -4.2 -105.1 115.4
C5 1.043 -1.055 -1.922 224.7 70.1 -106.4
C6 2.709 -1.088 -1.550 -148.6 2.0 92.6
O7 1.946 0.168 -1.449 -7.4 -59.8 -30.4
C8 -0.701 0.792 0.731 32.8 89.2 -45.3
C9 0.539 1.445 1.139 -52.0 -57.2 51.3
C10 0.780 1.428 2.592 17.4 30.1 -115.5
N11 -0.083 1.031 3.437 -66.2 -60.7 38.2
C12 -1.257 0.414 2.991 -50.3 50.5 23.1
C13 -1.721 0.498 1.642 113.2 -9.3 58.2
H14 -0.248 1.372 -1.478 -21.1 -17.6 35.0
H15 -1.480 -0.659 -2.365 20.4 6.0 46.7
H16 -2.134 -1.020 -0.786 42.5 4.4 0.5
H17 -0.175 -2.507 -1.328 -4.0 22.9 11.2
H18 0.262 -1.404 0.112 7.4 -4.6 -62.0
H19 1.072 -1.055 -3.149 -23.6 2.8 78.2
H20 3.510 -1.209 -2.184 28.9 1.9 -40.5
H21 2.781 -1.573 -0.516 8.5 17.4 -35.3
H22 1.279 1.786 0.437 0.0 -1.0 -3.4
H23 1.710 1.893 2.861 4.2 1.9 19.0
H24 -2.111 0.215 3.813 56.8 4.9 -39.5
H25 -2.648 0.200 1.360 -59.5 -19.7 -17.5

CC(=O)OC(=C=O)CC(N)=O

Energy above the relaxed shape: 85.9 kcal/mol

atom x y z Fx Fy Fz
C1 -1.805 0.939 -2.034 -54.3 -143.0 63.4
C2 -1.416 0.347 -0.625 103.2 -49.5 -280.7
O3 -1.918 0.399 0.347 -103.4 29.5 218.0
O4 -0.384 -0.673 -0.926 -16.6 63.8 -52.3
C5 0.269 -1.180 0.101 -77.7 -85.9 79.0
C6 -0.458 -2.097 0.802 -52.8 -65.3 119.0
O7 -1.082 -2.815 1.661 81.0 90.2 -122.7
C8 1.599 -0.882 0.501 115.6 -40.6 -33.7
C9 1.911 0.484 0.971 96.8 64.4 -12.4
N10 0.859 1.049 1.625 -10.9 111.0 11.8
O11 3.120 1.032 0.840 -133.5 -57.4 20.7
H12 -2.329 0.103 -2.665 24.4 15.5 35.2
H13 -1.079 1.168 -2.639 96.3 46.1 -61.6
H14 -2.597 1.525 -1.912 -60.1 77.7 12.0
H15 2.105 -1.579 1.290 -33.0 20.8 -30.4
H16 2.238 -1.097 -0.452 -13.0 14.1 37.4
H17 1.113 2.126 1.912 -20.9 -83.7 -20.5
H18 -0.171 0.959 1.321 58.9 -7.7 17.9

CSc1ccc(Cl)cc1

Energy above the relaxed shape: 216.8 kcal/mol

atom x y z Fx Fy Fz
C1 0.585 -0.029 -2.705 -186.7 240.8 -185.3
S2 1.025 -1.026 -1.653 180.2 -250.1 -66.0
C3 0.441 -0.465 -0.412 -130.8 100.1 329.1
C4 1.091 -0.230 0.769 191.3 -48.5 26.9
C5 0.752 0.028 2.224 86.2 -40.4 -96.3
C6 -0.527 0.265 2.236 -35.8 15.2 -24.6
Cl7 -1.053 0.835 3.671 -52.5 25.7 66.5
C8 -1.425 0.142 1.026 -77.4 138.7 406.8
C9 -0.933 -0.353 0.102 55.6 -122.7 -456.0
H10 0.671 1.153 -2.561 10.9 -54.9 6.1
H11 0.759 -0.112 -3.746 28.2 -21.2 -18.9
H12 -0.725 0.023 -2.957 66.0 -8.1 23.3
H13 2.503 -0.621 0.538 -87.4 32.9 21.1
H14 1.517 -0.037 3.069 -31.8 8.3 -36.4
H15 -2.356 0.319 1.488 -41.3 2.4 -28.0
H16 -1.690 -0.354 -0.808 25.4 -18.1 31.6

C[S@](=O)C[C@](N)(O)C(F)F

Energy above the relaxed shape: 21.9 kcal/mol

atom x y z Fx Fy Fz
C1 -1.603 -1.549 1.942 32.6 -37.2 -37.8
S2 -1.233 -1.273 0.177 -70.0 95.4 55.0
O3 -0.353 -2.302 -0.209 74.7 -84.1 -35.1
C4 -0.245 0.221 0.529 49.1 -20.8 -58.0
C5 0.624 0.561 -0.812 -39.7 -60.3 41.9
N6 -0.285 0.762 -1.892 15.1 17.0 -37.5
O7 1.561 -0.471 -1.001 11.1 7.2 -4.3
C8 1.382 1.817 -0.615 24.7 -47.6 80.5
F9 0.571 2.775 -0.351 -32.9 55.3 7.1
F10 2.265 1.699 0.484 -22.3 -3.3 -7.9
H11 -2.164 -2.453 1.922 -17.9 -14.0 4.5
H12 -2.134 -0.750 2.322 -23.6 37.2 22.1
H13 -0.668 -1.790 2.441 2.7 9.6 1.8
H14 -0.877 1.034 0.722 -21.3 23.5 13.7
H15 0.507 -0.013 1.277 -5.2 2.2 8.7
H16 -0.783 -0.074 -2.161 -0.9 -4.9 6.5
H17 0.292 0.989 -2.726 -15.4 -2.7 14.6
H18 1.156 -1.332 -0.820 -3.3 3.9 -0.8
H19 2.055 1.991 -1.338 42.2 23.6 -75.0

C/C(Cl)=C\c1ccc(C(F)(F)F)cc1

Energy above the relaxed shape: 7.3 kcal/mol

atom x y z Fx Fy Fz
C1 2.174 2.331 0.826 4.2 -1.6 -17.8
C2 2.523 1.652 -0.466 -25.5 -35.9 -17.8
Cl3 3.979 2.213 -1.201 5.0 3.3 -0.7
C4 1.857 0.624 -1.102 32.7 29.8 19.4
C5 0.630 0.007 -0.640 -18.9 -21.8 3.7
C6 0.476 -1.404 -0.742 33.7 20.5 -4.1
C7 -0.661 -2.034 -0.321 -29.9 43.0 10.9
C8 -1.753 -1.281 0.134 19.0 58.3 5.8
C9 -3.007 -1.867 0.621 -16.5 -57.6 -12.4
F10 -4.095 -1.233 0.183 2.5 3.4 1.0
F11 -3.110 -3.176 0.184 -0.7 21.1 1.4
F12 -3.110 -1.967 1.942 3.4 11.3 8.1
C13 -1.656 0.146 0.221 14.5 -34.4 -5.4
C14 -0.447 0.744 -0.141 -14.4 10.6 -5.7
H15 1.374 1.809 1.316 -6.1 -5.7 6.2
H16 1.839 3.343 0.607 3.2 3.4 4.4
H17 3.057 2.347 1.459 -0.6 3.9 1.5
H18 2.341 0.161 -1.961 -1.8 5.2 2.5
H19 1.342 -1.971 -1.110 -12.5 3.0 3.0
H20 -0.794 -3.052 -0.328 1.6 -50.6 -5.0
H21 -2.498 0.745 0.555 3.8 -3.7 -1.6
H22 -0.406 1.832 -0.152 3.1 -5.6 2.4

COP(=O)(OC)O[C@H]1CCC[C@H]1N

Energy above the relaxed shape: 3.6 kcal/mol

atom x y z Fx Fy Fz
C1 0.957 -3.101 1.518 -5.9 -6.6 -83.9
O2 0.153 -1.989 1.097 -0.7 1.1 -1.6
P3 0.080 -1.676 -0.445 0.4 -1.0 -0.2
O4 1.352 -1.723 -1.159 -0.5 0.3 0.3
O5 -1.013 -2.695 -0.935 0.2 0.2 0.3
C6 -1.243 -2.801 -2.347 0.8 0.1 -0.3
O7 -0.678 -0.303 -0.478 -0.3 0.7 -0.1
C8 0.073 0.928 -0.451 0.3 -0.3 0.0
C9 -0.821 2.089 -0.862 0.2 0.2 -0.9
C10 -0.195 3.320 -0.175 -0.1 0.1 0.3
C11 0.932 2.768 0.726 0.1 -0.2 0.0
C12 0.579 1.300 0.939 0.1 -0.4 0.6
N13 -0.521 1.192 1.891 0.2 0.5 -0.2
H14 0.469 -4.034 1.247 0.0 -0.3 -1.6
H15 1.035 -3.033 2.510 6.5 6.3 88.2
H16 1.939 -3.045 1.056 0.1 -0.5 -1.5
H17 -1.893 -3.657 -2.489 -0.3 -0.2 0.0
H18 -1.733 -1.900 -2.710 -0.2 0.2 0.0
H19 -0.301 -2.949 -2.870 -0.3 0.0 0.2
H20 0.925 0.816 -1.123 -0.2 0.0 0.2
H21 -1.822 1.898 -0.482 -0.3 0.0 0.1
H22 -0.876 2.185 -1.945 -0.1 -0.1 0.4
H23 0.198 4.033 -0.897 0.0 0.1 0.0
H24 -0.943 3.836 0.422 0.1 -0.1 -0.1
H25 1.017 3.301 1.672 0.0 0.2 0.1
H26 1.897 2.837 0.223 -0.1 -0.1 -0.1
H27 1.455 0.699 1.211 -0.2 0.2 -0.2
H28 -0.205 1.469 2.811 0.0 -0.1 -0.2
H29 -0.824 0.228 1.957 0.0 -0.3 0.1

C=C[C@H]1CCC=C[C@H]1CC

Energy above the relaxed shape: 74.3 kcal/mol

atom x y z Fx Fy Fz
C1 1.621 1.426 -1.691 -41.6 11.3 -11.5
C2 1.091 0.503 -0.892 99.2 -51.4 30.4
C3 -0.280 0.025 -0.787 21.1 -24.4 71.3
C4 -0.466 -1.368 -1.424 -46.5 -18.7 190.0
C5 0.450 -2.456 -0.750 -175.1 6.6 40.1
C6 0.269 -2.456 0.746 25.5 70.9 34.7
C7 -0.050 -1.319 1.458 -26.9 -5.2 -2.5
C8 -0.661 -0.045 0.805 97.7 -3.2 -43.6
C9 -0.369 1.242 1.550 47.8 -20.2 61.2
C10 -1.031 2.493 1.046 233.1 38.1 15.0
H11 0.811 1.931 -2.233 18.0 9.4 -8.2
H12 2.659 1.706 -1.856 -8.1 -5.5 7.9
H13 1.864 -0.131 -0.283 -31.5 25.7 -20.1
H14 -0.819 0.778 -1.250 -44.5 25.2 -22.5
H15 -1.539 -1.665 -1.130 31.4 7.8 -17.8
H16 -0.411 -1.195 -2.360 16.1 4.3 -155.5
H17 1.348 -2.368 -1.081 136.1 1.6 -40.7
H18 -0.037 -3.393 -0.953 9.8 -16.3 -25.6
H19 0.676 -3.273 1.325 -3.1 -7.3 -3.5
H20 -0.125 -1.303 2.596 6.6 -7.5 -36.9
H21 -1.654 -0.102 0.777 -100.2 -18.5 3.2
H22 -0.550 1.001 2.656 -7.0 13.1 -29.0
H23 0.728 1.407 1.582 -8.8 -1.9 -6.2
H24 -0.857 3.374 1.721 6.6 -18.5 -18.2
H25 -0.574 2.626 0.056 -13.5 15.0 4.9
H26 -1.928 2.366 1.038 -242.2 -30.1 -16.9

FC(F)[SiH2]CBr

Energy above the relaxed shape: 11.9 kcal/mol

atom x y z Fx Fy Fz
F1 1.211 -1.161 1.303 -10.6 2.7 -9.0
C2 0.200 -0.208 1.438 74.7 21.9 89.8
F3 -0.461 -0.569 2.604 -9.4 -1.3 -18.9
Si4 -0.805 -0.156 -0.063 -40.9 57.6 -25.0
C5 0.282 0.213 -1.505 35.0 -13.9 -42.2
Br6 1.151 1.968 -1.265 -4.6 -4.6 1.4
H7 0.784 0.729 1.798 -26.1 -25.5 -28.5
H8 -1.818 1.005 0.068 16.7 -20.4 -0.2
H9 -1.481 -1.371 -0.230 -15.2 -33.1 -3.5
H10 -0.219 0.280 -2.531 14.2 -6.1 36.8
H11 1.173 -0.513 -1.565 -33.9 22.7 -0.8